## Geometry and vibrations, calculated (gas phase, Å, at the energy minimum)

### C/C(=C\c1ccc([N+](=O)[O-])cc1)OC(F)(F)F, C10H8F3NO3

Harmonic vibrations (cm^-1): 25, 39, 53, 61, 78, 105, 128, 176, 208, 247, 275, 319, 358, 392, 412, 422, 444, 488, 503, 520, 531, 614, 628, 640, 676, 706, 727, 762, 820, 849, 854, 860, 879, 896, 959, 988, 999, 1035, 1055, 1070, 1122, 1135, 1196, 1200, 1219, 1257, 1260, 1299, 1325, 1341, 1386, 1393, 1431, 1449, 1489, 1494, 1536, 1582, 1648, 1649, 1721, 3051, 3118, 3168, 3192, 3203, 3210, 3235, 3235
Zero-point energy: 456.6 kJ/mol
Entropy at 298.15 K (vibrations below 60 cm^-1 counted as 60): 521.4 J/(mol K)
Rotational constants (GHz): 1.529, 0.167, 0.158

25
C/C(=C\c1ccc([N+](=O)[O-])cc1)OC(F)(F)F C10H8F3NO3
C -1.204 -0.407 -0.171
H -1.792 2.298 1.402
H -1.655 -1.151 -0.810
F -3.804 -1.796 -0.184
C 3.013 -0.133 -0.521
N 4.472 -0.053 -0.647
C 0.906 0.958 -0.286
F -5.335 -0.306 0.039
C 2.405 -1.379 -0.538
C -4.053 -0.486 -0.216
H 2.798 1.989 -0.420
H 0.533 -2.405 -0.434
O 5.091 -1.102 -0.743
H 0.325 1.867 -0.230
O 4.980 1.059 -0.647
H 3.009 -2.267 -0.641
C -1.971 0.304 0.661
C 0.257 -0.281 -0.274
C 1.026 -1.442 -0.422
C -1.547 1.279 1.703
H -0.482 1.210 1.895
F -3.807 -0.063 -1.454
O -3.361 0.198 0.717
H -2.091 1.068 2.623
C 2.286 1.040 -0.404

### O=C(O)[C@H]1N[C@H]1[C@H]1CO1, C5H7NO3

Harmonic vibrations (cm^-1): 45, 97, 165, 210, 261, 295, 442, 510, 594, 623, 642, 750, 771, 846, 876, 908, 934, 973, 983, 1078, 1082, 1113, 1165, 1172, 1176, 1201, 1246, 1283, 1305, 1376, 1420, 1437, 1488, 1526, 1830, 3122, 3136, 3153, 3184, 3224, 3545, 3669
Zero-point energy: 328.1 kJ/mol
Entropy at 298.15 K (vibrations below 60 cm^-1 counted as 60): 373.7 J/(mol K)
Rotational constants (GHz): 3.186, 1.268, 1.089

16
O=C(O)[C@H]1N[C@H]1[C@H]1CO1 C5H7NO3
N -0.609 -1.240 -0.180
C 0.174 -1.057 1.049
H -0.653 0.404 -2.423
O -1.392 0.638 1.768
H 0.277 1.992 -2.573
C -0.052 1.171 -1.951
H 1.523 -1.184 -0.654
H -0.581 -2.204 -0.485
H 1.596 1.384 -0.508
H 0.672 -1.915 1.478
O -0.506 1.552 -0.649
O 0.067 -0.177 3.228
C 0.693 -0.599 -0.272
C 0.708 0.814 -0.753
H -1.537 0.577 0.810
C -0.381 -0.154 2.113